## Reaction energies, calculated (isolated molecules, 298.15 K, ±0.5 kcal/mol)

reaction: type, heat of reaction (kcal/mol), ΔG (kcal/mol)
SC=CCC(Br)CBr -> C=CCC=CS + BrBr: reverse of the addition of bromine to the C=C bond, 30.1, 18.8
C=CCC(Br)C(S)Br -> C=CCC=CS + BrBr: reverse of the addition of bromine to the C=C bond, 25.6, 14.2
C=CCC(Br)CS -> C=CCC=CS + Br: reverse of the addition of hydrogen bromide to the C=C bond, 17.6, 6.7
CCCC=CS -> C=CCC=CS + [H][H]: reverse of the hydrogenation of the C=C bond, 30.4, 22.4
CC#CCCS -> CC#CC=CS + [H][H]: reverse of the hydrogenation of the C=C bond, 23.9, 15.4
CC#CC1CC=CCC1S -> CC#CC=CS + C=CC=C: reverse of the Diels-Alder reaction with 1,3-butadiene, 35.2, 20.5
CC#CC(O)CS -> CC#CC=CS + O: reverse of the addition of water to the C=C bond, 4.6, -6.6
CC#CCC(O)S -> CC#CC=CS + O: reverse of the addition of water to the C=C bond, 6.3, -4.7
C[Si](C)(C)CC(S)Br -> C[Si](C)(C)C=CS + Br: reverse of the addition of hydrogen bromide to the C=C bond, 13.3, 2.0
C[Si](C)(C)C(Br)C(S)Br -> C[Si](C)(C)C=CS + BrBr: reverse of the addition of bromine to the C=C bond, 24.3, 12.2
C[Si](C)(C)C1CC=CCC1S -> C[Si](C)(C)C=CS + C=CC=C: reverse of the Diels-Alder reaction with 1,3-butadiene, 35.6, 19.9
C[Si](C)(C)CCS -> C[Si](C)(C)C=CS + [H][H]: reverse of the hydrogenation of the C=C bond, 26.2, 17.9
Cc1ccc(C2CC=CCC2S)cc1 -> Cc1ccc(C=CS)cc1 + C=CC=C: reverse of the Diels-Alder reaction with 1,3-butadiene, 37.9, 22.7
Cc1ccc(C=CS)c(Cl)c1 + Cl -> Cc1ccc(C=CS)cc1 + ClCl: reverse of the chlorination of the aromatic ring, 29.3, 28.6
Cc1ccc(CC(O)S)cc1 -> Cc1ccc(C=CS)cc1 + O: reverse of the addition of water to the C=C bond, 9.3, -2.6
Cc1ccc(C(Cl)CS)cc1 -> Cc1ccc(C=CS)cc1 + Cl: reverse of the addition of hydrogen chloride to the C=C bond, 12.6, 1.5